## Reaction energies (calculated, gas phase, 298.15 K, machine-learned potential, ±0.7 kcal/mol)

{"reaction": "CC(=O)NCNS(=O)(=O)CC(F)(F)F + ClCl ⇌ CC(=O)NC(Cl)NS(=O)(=O)CC(F)(F)F + Cl", "type": "chlorination of a saturated carbon", "reaction_enthalpy_kcal_per_mol": -27.5}
{"reaction": "CC(=O)NCNS(=O)(=O)CC=O + OO ⇌ CC(=O)NCNS(=O)(=O)CC(=O)O + O", "type": "oxidation of the C(=O)-H group with hydrogen peroxide", "reaction_enthalpy_kcal_per_mol": -89.6}
{"reaction": "CC(=O)NCNS(=O)(=O)CCN + C ⇌ CC(=O)NCNS(C)(=O)=O + CCN", "type": "exchange of groups with methane", "reaction_enthalpy_kcal_per_mol": 3.8}
{"reaction": "CC(=O)NCNS(=O)(=O)CCO + O ⇌ CC(=O)O + NCNS(=O)(=O)CCO", "type": "hydrolysis of the C(=O)-N bond", "reaction_enthalpy_kcal_per_mol": 6.1}
{"reaction": "CC(=O)NCNS(=O)(=O)CCc1ccccc1 + ClCl ⇌ CC(=O)NCNS(=O)(=O)CCc1cccc(Cl)c1 + Cl", "type": "chlorination of the aromatic ring", "reaction_enthalpy_kcal_per_mol": -29.2}
{"reaction": "CC(=O)NCNS(=O)(=O)CCl + C ⇌ CC + O=CNCNS(=O)(=O)CCl", "type": "exchange of groups with methane", "reaction_enthalpy_kcal_per_mol": 10.7}
{"reaction": "CC(=O)NCNS(=O)(=O)CF + ClCl ⇌ CC(=O)NCNS(=O)(=O)C(F)Cl + Cl", "type": "chlorination of a saturated carbon", "reaction_enthalpy_kcal_per_mol": -26.7}
{"reaction": "CC(=O)NCNS(=O)(=O)CN + ClCl ⇌ CC(=O)NC(Cl)NS(=O)(=O)CN + Cl", "type": "chlorination of a saturated carbon", "reaction_enthalpy_kcal_per_mol": -25.6}